Bond lengths and angles, calculated (gas phase, atoms numbered as in the SMILES, hydrogens last)

CS(=O)(=O)[C@@H](Br)Cc1cccs1:

| bond | length (Å) |
| --- | --- |
| C1-S2 | 1.763 |
| S2=O3 | 1.431 |
| S2=O4 | 1.436 |
| S2-C5 | 1.806 |
| C5-Br6 | 1.936 |
| C5-C7 | 1.527 |
| C7-C8 | 1.496 |
| C8:C9 | 1.369 |
| C9:C10 | 1.421 |
| C10:C11 | 1.366 |
| C11:S12 | 1.711 |
| S12:C8 | 1.722 |

| angle | value (degrees) |
| --- | --- |
| C1-S2-O3 | 108.0 |
| C1-S2-O4 | 108.8 |
| C1-S2-C5 | 107.5 |
| O3-S2-O4 | 120.1 |
| O3-S2-C5 | 106.9 |
| O4-S2-C5 | 104.9 |
| S2-C5-Br6 | 111.0 |
| S2-C5-C7 | 114.9 |
| Br6-C5-C7 | 113.1 |
| C5-C7-C8 | 116.7 |
| C7-C8-C9 | 126.1 |
| C7-C8-S12 | 123.1 |
| C9-C8-S12 | 110.8 |
| C8-C9-C10 | 113.1 |

CS(=O)(=O)C[C@@H](Cl)Br:

| bond | length (Å) |
| --- | --- |
| C1-S2 | 1.763 |
| S2=O3 | 1.434 |
| S2=O4 | 1.432 |
| S2-C5 | 1.794 |
| C5-C6 | 1.511 |
| C6-Cl7 | 1.770 |
| C6-Br8 | 1.939 |

| angle | value (degrees) |
| --- | --- |
| C1-S2-O3 | 108.5 |
| C1-S2-O4 | 107.5 |
| C1-S2-C5 | 106.7 |
| O3-S2-O4 | 120.6 |
| O3-S2-C5 | 106.9 |
| O4-S2-C5 | 105.7 |
| S2-C5-C6 | 114.2 |
| C5-C6-Cl7 | 112.2 |
| C5-C6-Br8 | 109.1 |
| Cl7-C6-Br8 | 109.8 |

C[S@@](=O)[C@@H](Br)CC#N:

| bond | length (Å) |
| --- | --- |
| C1-S2 | 1.794 |
| S2=O3 | 1.481 |
| S2-C4 | 1.829 |
| C4-Br5 | 1.930 |
| C4-C6 | 1.521 |
| C6-C7 | 1.461 |
| C7#N8 | 1.156 |

| angle | value (degrees) |
| --- | --- |
| C1-S2-O3 | 106.5 |
| C1-S2-C4 | 96.4 |
| O3-S2-C4 | 104.5 |
| S2-C4-Br5 | 109.0 |
| S2-C4-C6 | 107.7 |
| Br5-C4-C6 | 111.8 |
| C4-C6-C7 | 111.6 |
| C6-C7-N8 | 178.9 |

C[S@@](=O)[C@@H](Br)CC=O:

| bond | length (Å) |
| --- | --- |
| C1-S2 | 1.794 |
| S2=O3 | 1.483 |
| S2-C4 | 1.826 |
| C4-Br5 | 1.936 |
| C4-C6 | 1.509 |
| C6-C7 | 1.507 |
| C7=O8 | 1.205 |

| angle | value (degrees) |
| --- | --- |
| C1-S2-O3 | 106.3 |
| C1-S2-C4 | 96.5 |
| O3-S2-C4 | 104.6 |
| S2-C4-Br5 | 108.5 |
| S2-C4-C6 | 109.1 |
| Br5-C4-C6 | 111.6 |
| C4-C6-C7 | 112.8 |
| C6-C7-O8 | 124.0 |

C[S@@](=O)[C@H](Br)CC=O:

| bond | length (Å) |
| --- | --- |
| C1-S2 | 1.796 |
| S2=O3 | 1.483 |
| S2-C4 | 1.826 |
| C4-Br5 | 1.935 |
| C4-C6 | 1.508 |
| C6-C7 | 1.508 |
| C7=O8 | 1.205 |

| angle | value (degrees) |
| --- | --- |
| C1-S2-O3 | 106.0 |
| C1-S2-C4 | 99.0 |
| O3-S2-C4 | 104.1 |
| S2-C4-Br5 | 109.6 |
| S2-C4-C6 | 113.2 |
| Br5-C4-C6 | 112.9 |
| C4-C6-C7 | 112.7 |
| C6-C7-O8 | 124.1 |

C[S@@](=O)[C@@H](Br)CCC#N:

| bond | length (Å) |
| --- | --- |
| C1-S2 | 1.795 |
| S2=O3 | 1.481 |
| S2-C4 | 1.829 |
| C4-Br5 | 1.941 |
| C4-C6 | 1.514 |
| C6-C7 | 1.530 |
| C7-C8 | 1.463 |
| C8#N9 | 1.156 |

| angle | value (degrees) |
| --- | --- |
| C1-S2-O3 | 106.3 |
| C1-S2-C4 | 96.4 |
| O3-S2-C4 | 104.9 |
| S2-C4-Br5 | 108.0 |
| S2-C4-C6 | 108.9 |
| Br5-C4-C6 | 111.9 |
| C4-C6-C7 | 113.1 |
| C6-C7-C8 | 111.5 |
| C7-C8-N9 | 177.3 |